**Conformers (computed, isolated molecules, atoms numbered as in the SMILES, hydrogens last, machine-learned potential, ±0.1 kcal/mol)**

c1cn(CN2CCCSC2)cn1:

conformer	shape	ΔE (kcal/mol)
1	C2-N3-C4-N5 -60°; N3-C4-N5-C6 167°; C4 on N5 axial	0.00
2	C2-N3-C4-N5 -57°; N3-C4-N5-C6 -63°; C4 on N5 axial	0.40
3	C2-N3-C4-N5 -110°; N3-C4-N5-C6 -169°; C4 on N5 axial	0.47
4	C2-N3-C4-N5 -117°; N3-C4-N5-C6 62°; C4 on N5 axial	1.00
5	C2-N3-C4-N5 -85°; N3-C4-N5-C6 -63°; C4 on N5 equatorial	1.43

c1cn(CO[C@@H]2CC[C@H](Sc3cnc4scnc4c3)CC2)cn1:

conformer	shape	ΔE (kcal/mol)
1	C2-N3-C4-O5 -59°; N3-C4-O5-C6 -94°; C4-O5-C6-C7 -174°; C8-C9-S10-C11 -67°; C9-S10-C11-C12 -97°; O5 on C6 axial; S10 on C9 equatorial	0.00
2	C2-N3-C4-O5 -64°; N3-C4-O5-C6 -69°; C4-O5-C6-C7 -147°; C8-C9-S10-C11 176°; C9-S10-C11-C12 -72°; O5 on C6 axial; S10 on C9 equatorial	0.87
3	C2-N3-C4-O5 -67°; N3-C4-O5-C6 -67°; C4-O5-C6-C7 -142°; C8-C9-S10-C11 173°; C9-S10-C11-C12 -75°; O5 on C6 equatorial; S10 on C9 axial	1.48
4	C2-N3-C4-O5 -62°; N3-C4-O5-C6 -60°; C4-O5-C6-C7 -70°; C8-C9-S10-C11 61°; C9-S10-C11-C12 -104°; O5 on C6 equatorial; S10 on C9 axial	1.51
5	C2-N3-C4-O5 105°; N3-C4-O5-C6 -66°; C4-O5-C6-C7 -74°; C8-C9-S10-C11 64°; C9-S10-C11-C12 -104°; O5 on C6 equatorial; S10 on C9 axial	2.19

c1cnc([C@H](CS[C@H]2CC[C@H]3CCS[C@H]3C2)Cn2cncn2)cn1:

conformer	shape	ΔE (kcal/mol)
1	N3-C4-C5-C6 111°; C4-C5-C6-S7 -69°; C5-C6-S7-C8 82°; C6-S7-C8-C9 68°; C4-C5-C17-N18 179°	0.00
2	N3-C4-C5-C6 65°; C4-C5-C6-S7 63°; C5-C6-S7-C8 178°; C6-S7-C8-C9 74°; C4-C5-C17-N18 178°	1.09
3	N3-C4-C5-C6 -164°; C4-C5-C6-S7 170°; C5-C6-S7-C8 106°; C6-S7-C8-C9 61°; C4-C5-C17-N18 55°	1.89
4	N3-C4-C5-C6 57°; C4-C5-C6-S7 54°; C5-C6-S7-C8 56°; C6-S7-C8-C9 64°; C4-C5-C17-N18 -69°	2.26
5	N3-C4-C5-C6 20°; C4-C5-C6-S7 174°; C5-C6-S7-C8 178°; C6-S7-C8-C9 -57°; C4-C5-C17-N18 67°	2.59

c1cnc([C@H](CS[C@H]2CC[C@H]3CCS[C@@H]3C2)Cn2cncn2)cn1:

conformer	shape	ΔE (kcal/mol)
1	N3-C4-C5-C6 64°; C4-C5-C6-S7 155°; C5-C6-S7-C8 178°; C6-S7-C8-C9 179°; C4-C5-C17-N18 -178°; S7 on C8 axial; C12 on C11 equatorial; S14 on C15 equatorial	0.00
2	N3-C4-C5-C6 36°; C4-C5-C6-S7 170°; C5-C6-S7-C8 127°; C6-S7-C8-C9 72°; C4-C5-C17-N18 56°; S7 on C8 axial; C12 on C11 equatorial; S14 on C15 equatorial	0.63
3	N3-C4-C5-C6 -129°; C4-C5-C6-S7 53°; C5-C6-S7-C8 54°; C6-S7-C8-C9 57°; C4-C5-C17-N18 -174°; S7 on C8 axial; C12 on C11 equatorial; S14 on C15 equatorial	1.64
4	N3-C4-C5-C6 58°; C4-C5-C6-S7 65°; C5-C6-S7-C8 -172°; C6-S7-C8-C9 167°; C4-C5-C17-N18 -67°; S7 on C8 axial; C12 on C11 equatorial; S14 on C15 equatorial	1.75
5	N3-C4-C5-C6 -120°; C4-C5-C6-S7 52°; C5-C6-S7-C8 54°; C6-S7-C8-C9 59°; C4-C5-C17-N18 -54°; S7 on C8 axial; C12 on C11 equatorial; S14 on C15 equatorial	2.62

c1cnc([C@H](CS[C@@H]2CC[C@H]3CCS[C@H]3C2)Cn2cncn2)cn1:

conformer	shape	ΔE (kcal/mol)
1	N3-C4-C5-C6 50°; C4-C5-C6-S7 56°; C5-C6-S7-C8 51°; C6-S7-C8-C9 -179°; C4-C5-C17-N18 60°; S7 on C8 equatorial; C12 on C11 equatorial; S14 on C15 axial	0.00
2	N3-C4-C5-C6 -175°; C4-C5-C6-S7 70°; C5-C6-S7-C8 73°; C6-S7-C8-C9 -174°; C4-C5-C17-N18 -173°; S7 on C8 equatorial; C12 on C11 equatorial; S14 on C15 axial	0.52
3	N3-C4-C5-C6 36°; C4-C5-C6-S7 162°; C5-C6-S7-C8 150°; C6-S7-C8-C9 55°; C4-C5-C17-N18 51°; S7 on C8 equatorial; C12 on C11 equatorial; S14 on C15 axial	0.94
4	N3-C4-C5-C6 65°; C4-C5-C6-S7 67°; C5-C6-S7-C8 -176°; C6-S7-C8-C9 -164°; C4-C5-C17-N18 -175°; S7 on C8 equatorial; C12 on C11 equatorial; S14 on C15 axial	1.33
5	N3-C4-C5-C6 -173°; C4-C5-C6-S7 71°; C5-C6-S7-C8 74°; C6-S7-C8-C9 34°; C4-C5-C17-N18 -161°; S7 on C8 equatorial; C12 on C11 equatorial; S14 on C15 axial	2.05

c1cnc(C[C@]2(CCCc3cnncn3)CCCS2)nn1:

conformer	shape	ΔE (kcal/mol)
1	N3-C4-C5-C6 -59°; C4-C5-C6-C7 -44°; C5-C6-C7-C8 -59°; C6-C7-C8-C9 172°; C7-C8-C9-C10 -75°	0.00
2	N3-C4-C5-C6 90°; C4-C5-C6-C7 59°; C5-C6-C7-C8 59°; C6-C7-C8-C9 -176°; C7-C8-C9-C10 179°	0.52
3	N3-C4-C5-C6 -127°; C4-C5-C6-C7 46°; C5-C6-C7-C8 53°; C6-C7-C8-C9 175°; C7-C8-C9-C10 60°	0.73
4	N3-C4-C5-C6 -102°; C4-C5-C6-C7 -60°; C5-C6-C7-C8 -59°; C6-C7-C8-C9 178°; C7-C8-C9-C10 -68°	0.95
5	N3-C4-C5-C6 -93°; C4-C5-C6-C7 53°; C5-C6-C7-C8 -85°; C6-C7-C8-C9 162°; C7-C8-C9-C10 -177°	1.85